Computed conformers (gas phase, atoms numbered as in the SMILES, hydrogens last, ±0.4 kJ/mol):

CC(=O)[C@H](N)c1cocc1C:

conformer: shape | ΔE (kJ/mol)
- 1: C1-C2-C4-N5 166°; C2-C4-N5-H16 35°; C2-C4-C6-C7 -118° | 0.00
- 2: C1-C2-C4-N5 -162°; C2-C4-N5-H16 -145°; C2-C4-C6-C7 -122°; hydrogen bond N5-H···O3 2.16 Å | 1.67
- 3: C1-C2-C4-N5 -172°; C2-C4-N5-H16 -139°; C2-C4-C6-C7 -123°; hydrogen bond N5-H···O3 2.15 Å | 1.92
- 4: C1-C2-C4-N5 -157°; C2-C4-N5-H16 -57°; C2-C4-C6-C7 21° | 2.69
- 5: C1-C2-C4-N5 55°; C2-C4-N5-H16 68°; C2-C4-C6-C7 103° | 4.90

COC(=O)/C=C(/O)Cc1ccc(C)cc1:

- 1: C1-O2-C3-O4 0°; O2-C3-C5-C6 -180°; C5-C6-O7-H20 -168°; C5-C6-C8-C9 135°; C6-C8-C9-C10 -77° | 0.00
- 2: C1-O2-C3-O4 0°; O2-C3-C5-C6 -177°; C5-C6-O7-H20 3°; C5-C6-C8-C9 -99°; C6-C8-C9-C10 -81° | 0.03
- 3: C1-O2-C3-O4 0°; O2-C3-C5-C6 -177°; C5-C6-O7-H20 -167°; C5-C6-C8-C9 132°; C6-C8-C9-C10 -78° | 0.19

O=C(OC(F)F)[C@H]1Cc2nnoc2[C@H](OCc2ccncn2)S1:

- 1: O1-C2-O3-C4 -2°; C2-O3-C4-F5 -88°; O1-C2-C7-C8 -11°; C13-C14-O15-C16 -74°; C14-O15-C16-C17 73° | 0.00
- 2: O1-C2-O3-C4 2°; C2-O3-C4-F5 86°; O1-C2-C7-C8 -110°; C13-C14-O15-C16 168°; C14-O15-C16-C17 -180° | 2.58
- 3: O1-C2-O3-C4 2°; C2-O3-C4-F5 -159°; O1-C2-C7-C8 -113°; C13-C14-O15-C16 168°; C14-O15-C16-C17 -174° | 2.71
- 4: O1-C2-O3-C4 0°; C2-O3-C4-F5 156°; O1-C2-C7-C8 -115°; C13-C14-O15-C16 169°; C14-O15-C16-C17 -172° | 3.36
- 5: O1-C2-O3-C4 0°; C2-O3-C4-F5 159°; O1-C2-C7-C8 115°; C13-C14-O15-C16 176°; C14-O15-C16-C17 91° | 9.23

O=C(OC(F)F)[C@H]1Cc2nnoc2[C@@H](OCc2ccncn2)S1:

- 1: O1-C2-O3-C4 -2°; C2-O3-C4-F5 152°; O1-C2-C7-C8 -7°; C13-C14-O15-C16 -168°; C14-O15-C16-C17 170° | 0.00
- 2: O1-C2-O3-C4 5°; C2-O3-C4-F5 -93°; O1-C2-C7-C8 174°; C13-C14-O15-C16 -174°; C14-O15-C16-C17 174° | 2.85
- 3: O1-C2-O3-C4 -2°; C2-O3-C4-F5 149°; O1-C2-C7-C8 -1°; C13-C14-O15-C16 -166°; C14-O15-C16-C17 75° | 3.17
- 4: O1-C2-O3-C4 -7°; C2-O3-C4-F5 84°; O1-C2-C7-C8 -9°; C13-C14-O15-C16 -83°; C14-O15-C16-C17 160° | 9.23
- 5: O1-C2-O3-C4 -1°; C2-O3-C4-F5 81°; O1-C2-C7-C8 -6°; C13-C14-O15-C16 -163°; C14-O15-C16-C17 178° | 9.36

C=C[C@H](N/C=C/C=O)C(=O)O:

- 1: C1-C2-C3-N4 111°; C2-C3-N4-C5 169°; C3-N4-C5-C6 -12°; C5-C6-C7-O8 -180°; C2-C3-C9-O10 89° | 0.00
- 2: C1-C2-C3-N4 -121°; C2-C3-N4-C5 61°; C3-N4-C5-C6 -175°; C5-C6-C7-O8 -180°; C2-C3-C9-O10 109° | 1.59
- 3: C1-C2-C3-N4 -129°; C2-C3-N4-C5 73°; C3-N4-C5-C6 7°; C5-C6-C7-O8 180°; C2-C3-C9-O10 -92° | 4.62
- 4: C1-C2-C3-N4 -14°; C2-C3-N4-C5 -75°; C3-N4-C5-C6 13°; C5-C6-C7-O8 179°; C2-C3-C9-O10 -13° | 8.07
- 5: C1-C2-C3-N4 -18°; C2-C3-N4-C5 -68°; C3-N4-C5-C6 -158°; C5-C6-C7-O8 -179°; C2-C3-C9-O10 -10° | 11.63

C=C[C@H](N/C=C\C=O)C(=O)O:

- 1: C1-C2-C3-N4 0°; C2-C3-N4-C5 94°; C3-N4-C5-C6 -169°; C5-C6-C7-O8 -1°; C2-C3-C9-O10 -75°; hydrogen bond N4-H···O8 1.90 Å | 0.00
- 2: C1-C2-C3-N4 -129°; C2-C3-N4-C5 145°; C3-N4-C5-C6 172°; C5-C6-C7-O8 1°; C2-C3-C9-O10 -119°; hydrogen bond N4-H···O8 1.88 Å | 4.79
- 3: C1-C2-C3-N4 130°; C2-C3-N4-C5 -46°; C3-N4-C5-C6 -173°; C5-C6-C7-O8 -1°; C2-C3-C9-O10 -92°; hydrogen bond N4-H···O8 1.88 Å | 5.19
- 4: C1-C2-C3-N4 130°; C2-C3-N4-C5 139°; C3-N4-C5-C6 173°; C5-C6-C7-O8 1°; C2-C3-C9-O10 -91°; hydrogen bond N4-H···O8 1.91 Å | 5.43
- 5: C1-C2-C3-N4 -127°; C2-C3-N4-C5 -61°; C3-N4-C5-C6 176°; C5-C6-C7-O8 0°; C2-C3-C9-O10 90°; hydrogen bond N4-H···O8 1.86 Å | 6.15